Calculated positions (Å), a relaxed molecule. Atoms in the order of the SMILES, hydrogens last

Clc1ccc(CC[C@H](Cl)c2ccccc2)cc1:

Aromatic bonds: C2:C3, C2:C17, C3:C4, C4:C5, C5:C16, C10:C11, C10:C15, C11:C12, C12:C13, C13:C14, C14:C15, C16:C17

Angles: Cl1–C2–C3 120°, Cl1–C2–C17 119°, C3–C2–C17 121°, C2–C3–C4 119°, C3–C4–C5 121°, C4–C5–C6 121°, C4–C5–C16 118°, C6–C5–C16 120°, C5–C6–C7 112°, C6–C7–C8 114°, C7–C8–Cl9 110°, C7–C8–C10 113°, Cl9–C8–C10 110°, C8–C10–C11 119°, C8–C10–C15 121°, C11–C10–C15 119°, C10–C11–C12 121°, C11–C12–C13 120°, C12–C13–C14 120°, C13–C14–C15 120°, C10–C15–C14 120°, C5–C16–C17 121°, C2–C17–C16 119°

atom x y z
Cl1 5.508 1.638 0.578
C2 3.997 0.933 1.051
C3 3.051 1.712 1.699
C4 1.840 1.137 2.073
C5 1.567 -0.204 1.808
C6 0.236 -0.811 2.161
C7 -0.678 -0.955 0.942
C8 -0.974 0.354 0.227
Cl9 -1.835 1.477 1.351
C10 -1.771 0.156 -1.030
C11 -1.157 0.349 -2.263
C12 -1.854 0.114 -3.445
C13 -3.174 -0.313 -3.399
C14 -3.796 -0.504 -2.167
C15 -3.099 -0.273 -0.989
C16 2.540 -0.964 1.156
C17 3.755 -0.406 0.776
H18 3.259 2.752 1.906
H19 1.095 1.743 2.572
H20 0.388 -1.800 2.596
H21 -0.260 -0.198 2.913
H22 -1.620 -1.422 1.234
H23 -0.205 -1.612 0.207
H24 -0.044 0.866 -0.011
H25 -0.129 0.688 -2.300
H26 -1.366 0.271 -4.396
H27 -3.719 -0.490 -4.314
H28 -4.825 -0.830 -2.126
H29 -3.589 -0.403 -0.034
H30 2.350 -2.008 0.945
H31 4.506 -0.999 0.277